Geometry and vibrations, calculated (gas phase, Å, at the energy minimum)

CS[C@H]1CC[C@@H](C(N)=O)CC1, C8H15NOS

Frequencies (harmonic, cm-1): 16, 41, 64, 107, 159, 170, 182, 184, 239, 286, 345, 359, 378, 465, 496, 575, 587, 636, 726, 749, 758, 798, 825, 882, 925, 935, 950, 974, 983, 1040, 1053, 1080, 1094, 1101, 1115, 1167, 1209, 1221, 1263, 1307, 1309, 1322, 1347, 1355, 1368, 1378, 1384, 1393, 1435, 1473, 1485, 1491, 1492, 1496, 1506, 1624, 1764, 3003, 3009, 3018, 3040, 3043, 3044, 3044, 3078, 3084, 3095, 3099, 3126, 3144, 3609, 3754
Zero-point energy: 594 kJ/mol
Entropy at 298.15 K (vibrations below 60 cm^-1 counted as 60): 462.6 J/(mol K)
Rotational constants (GHz): 2.001, 0.507, 0.498

26
C8H15NOS
C -3.545 0.215 1.157
S -2.089 1.198 0.767
C -1.455 0.252 -0.652
C -0.396 1.093 -1.364
C 0.889 1.219 -0.553
C 1.453 -0.160 -0.208
C 2.696 -0.009 0.647
N 3.824 -0.594 0.159
O 2.689 0.596 1.702
C 0.407 -0.982 0.549
C -0.879 -1.108 -0.259
H -4.193 0.127 0.286
H -4.080 0.743 1.942
H -3.278 -0.774 1.522
H -2.305 0.108 -1.322
H -0.800 2.080 -1.591
H -0.172 0.608 -2.319
H 0.705 1.754 0.380
H 1.626 1.796 -1.114
H 1.709 -0.680 -1.138
H 3.820 -1.122 -0.691
H 4.661 -0.549 0.711
H 0.206 -0.484 1.498
H 0.802 -1.975 0.776
H -0.678 -1.663 -1.182
H -1.616 -1.688 0.298

CS[C@H]1CC[C@H](CC(=O)O)CC1, C9H16O2S

Frequencies (harmonic, cm-1): 34, 53, 56, 86, 115, 168, 186, 225, 242, 245, 312, 331, 394, 435, 442, 464, 526, 584, 642, 664, 741, 773, 800, 835, 886, 893, 915, 937, 971, 974, 994, 1010, 1047, 1077, 1109, 1121, 1130, 1156, 1176, 1213, 1238, 1256, 1282, 1298, 1308, 1328, 1341, 1348, 1359, 1377, 1387, 1389, 1408, 1432, 1464, 1477, 1485, 1490, 1494, 1496, 1505, 1816, 3003, 3007, 3009, 3025, 3034, 3036, 3039, 3043, 3065, 3084, 3085, 3086, 3088, 3129, 3144, 3769
Zero-point energy: 638 kJ/mol
Entropy at 298.15 K (vibrations below 60 cm^-1 counted as 60): 478.4 J/(mol K)
Rotational constants (GHz): 2.276, 0.314, 0.295

28
C9H16O2S
C 0.687 -3.416 2.520
S 1.530 -2.982 0.990
C 0.437 -1.674 0.378
C 0.510 -0.396 1.207
C -0.383 0.691 0.615
C -0.015 0.986 -0.837
C -0.919 2.050 -1.437
C -0.691 3.423 -0.867
O 0.262 3.774 -0.222
O -1.696 4.267 -1.188
C -0.079 -0.297 -1.660
C 0.808 -1.390 -1.073
H -0.345 -3.698 2.319
H 0.717 -2.606 3.244
H 1.211 -4.274 2.934
H -0.584 -2.069 0.409
H 1.548 -0.054 1.222
H 0.223 -0.595 2.240
H -0.306 1.600 1.213
H -1.429 0.364 0.652
H 1.013 1.361 -0.857
H -0.756 2.134 -2.515
H -1.972 1.793 -1.309
H -1.454 5.125 -0.818
H 0.217 -0.094 -2.692
H -1.116 -0.650 -1.692
H 1.854 -1.069 -1.112
H 0.730 -2.305 -1.662

CS[C@H]1CC[C@H](CN)CC1, C8H17NS

Frequencies (harmonic, cm-1): 54, 66, 116, 135, 169, 208, 221, 232, 256, 270, 339, 410, 425, 457, 470, 550, 740, 768, 800, 812, 856, 898, 910, 951, 968, 972, 974, 1019, 1040, 1052, 1075, 1092, 1120, 1127, 1179, 1189, 1238, 1242, 1287, 1301, 1308, 1330, 1340, 1346, 1358, 1375, 1386, 1391, 1408, 1429, 1477, 1486, 1490, 1494, 1498, 1505, 1516, 1659, 2973, 2980, 3006, 3009, 3011, 3023, 3031, 3043, 3054, 3066, 3082, 3085, 3100, 3129, 3144, 3502, 3590
Zero-point energy: 644 kJ/mol
Entropy at 298.15 K (vibrations below 60 cm^-1 counted as 60): 443.0 J/(mol K)
Rotational constants (GHz): 2.932, 0.507, 0.456

27
C8H17NS
C -1.549 -3.547 -1.392
S -0.149 -3.274 -0.293
C 0.070 -1.485 -0.487
C -1.084 -0.675 0.093
C -0.820 0.823 -0.035
C 0.486 1.218 0.646
C 0.764 2.709 0.523
N -0.271 3.493 1.195
C 1.640 0.401 0.074
C 1.385 -1.100 0.182
H -2.451 -3.066 -1.025
H -1.320 -3.193 -2.396
H -1.715 -4.621 -1.429
H 0.149 -1.285 -1.561
H -2.019 -0.935 -0.403
H -1.195 -0.943 1.148
H -1.645 1.397 0.384
H -0.752 1.092 -1.096
H 0.399 0.978 1.714
H 0.756 2.981 -0.535
H 1.774 2.913 0.899
H -0.205 3.363 2.197
H -0.135 4.480 1.025
H 2.572 0.655 0.583
H 1.772 0.669 -0.980
H 1.338 -1.387 1.237
H 2.206 -1.661 -0.267